**Effects of one substituent, calculated (isolated molecules, 298.15 K, from a machine-learned potential, ±2 kJ/mol)**

Bond dissociation enthalpy

substituent	molecule	product	bond dissociation enthalpy (kJ/mol)
4-fluorophenyl	Fc1ccc(-c2cc(C(F)F)no2)cc1	Fc1ccc(-c2[c]c(C(F)F)no2)cc1 + [H]	511.3
isopropenyl	C=C(C)c1cc(C(F)F)no1	C=C(C)c1[c]c(C(F)F)no1 + [H]	511.9
methyl	Cc1cc(C(F)F)no1	Cc1[c]c(C(F)F)no1 + [H]	512.4
dimethylphosphino	CP(C)c1cc(C(F)F)no1	CP(C)c1[c]c(C(F)F)no1 + [H]	512.6
H	FC(F)c1ccon1	FC(F)c1[c]con1 + [H]	513.7
acetoxy	CC(=O)Oc1cc(C(F)F)no1	CC(=O)Oc1[c]c(C(F)F)no1 + [H]	515.7

Deprotonation enthalpy

substituent	molecule	product	deprotonation enthalpy (kJ/mol)
nitro	COS(=O)(=O)OC[N+](=O)[O-]	COS(=O)(=O)O[CH-][N+](=O)[O-]	1421.6
formyl	COS(=O)(=O)OCC=O	COS(=O)(=O)O[CH-]C=O	1428.7
acetyl	COS(=O)(=O)OCC(C)=O	COS(=O)(=O)O[CH-]C(C)=O	1445.7
carboxy	COS(=O)(=O)OCC(=O)O	COS(=O)(=O)O[CH-]C(=O)O	1461.2
methylsulfonyl	COS(=O)(=O)OCS(C)(=O)=O	COS(=O)(=O)O[CH-]S(C)(=O)=O	1474.0
methoxycarbonyl	COC(=O)COS(=O)(=O)OC	COC(=O)[CH-]OS(=O)(=O)OC	1475.9
methylsulfinyl	COS(=O)(=O)OCS(C)=O	COS(=O)(=O)O[CH-]S(C)=O	1495.8
carbamoyl	COS(=O)(=O)OCC(N)=O	COS(=O)(=O)O[CH-]C(N)=O	1513.2

Proton affinity

substituent	molecule	product	proton affinity (kJ/mol)
4-pyridyl	O=C(Cc1ccco1)SCc1ccncc1	[OH+]=C(Cc1ccco1)SCc1ccncc1	855.4
H	CSC(=O)Cc1ccco1	CSC(=[OH+])Cc1ccco1	860.7
cyclopropyl	O=C(Cc1ccco1)SCC1CC1	[OH+]=C(Cc1ccco1)SCC1CC1	872.7
phenyl	O=C(Cc1ccco1)SCc1ccccc1	[OH+]=C(Cc1ccco1)SCc1ccccc1	873.9
oxiranyl	O=C(Cc1ccco1)SCC1CO1	[OH+]=C(Cc1ccco1)SCC1CO1	882.5
2-oxopropyl	CC(=O)CCSC(=O)Cc1ccco1	CC(=O)CCSC(=[OH+])Cc1ccco1	903.4